**Vibrations of CS[C@@H]1CNC[C@H](Nc2nccnn2)C1, C9H15N5S (calculated, gas phase, harmonic)**

Frequencies (harmonic, cm-1): 31, 40, 51, 72, 126, 144, 164, 174, 198, 217, 296, 314, 351, 364, 389, 418, 449, 458, 506, 552, 614, 636, 680, 740, 751, 815, 827, 863, 879, 882, 901, 937, 964, 975, 989, 995, 1006, 1030, 1065, 1108, 1121, 1138, 1144, 1157, 1172, 1176, 1184, 1234, 1290, 1307, 1320, 1333, 1347, 1358, 1371, 1380, 1387, 1402, 1428, 1450, 1476, 1482, 1488, 1494, 1497, 1503, 1554, 1597, 1611, 3004, 3018, 3019, 3034, 3045, 3060, 3086, 3101, 3109, 3132, 3146, 3175, 3218, 3520, 3635
Zero-point energy: 656.0 kJ/mol
Entropy at 298.15 K (vibrations below 60 cm^-1 counted as 60): 506.9 J/(mol K)
Rotational constants (GHz): 1.643, 0.212, 0.200